Geometry, calculated (gas phase, Å, at the energy minimum):

19
C6H11NO
H -1.27 -3.91 0.97
H 1.33 3.02 1.94
H -0.98 1.62 -1.16
H -1.70 -1.54 1.35
C 1.57 2.33 1.13
C 0.58 2.45 0.02
O -0.38 0.30 0.33
H -1.68 -0.45 -1.06
H 0.41 -0.48 -2.09
H 1.58 1.32 1.54
C -1.19 -1.88 0.45
H 2.57 2.58 0.78
N 0.17 -1.23 -1.45
C -0.96 -3.18 0.24
H -0.47 -3.52 -0.66
C -0.28 1.49 -0.34
C -0.81 -0.79 -0.50
H 0.52 3.37 -0.54
H 1.02 -1.50 -0.96
SMILES: C=C[C@H](N)O/C=C\C

18
C7H8N2O
C -1.34 2.75 -0.70
H -1.02 1.62 -2.50
H 0.37 -1.13 2.63
H -1.82 2.61 0.27
C -1.44 1.46 -1.50
C 0.78 -1.67 1.79
H 0.49 2.42 -0.16
C 1.43 -2.51 -0.14
H -2.49 1.19 -1.63
C 0.65 -1.47 0.43
O 0.00 3.17 -0.53
H 1.88 -3.17 2.80
H 1.59 -2.71 -1.19
H -1.84 3.55 -1.23
N 1.58 -2.75 1.94
C -0.72 0.38 -0.84
C -0.09 -0.46 -0.23
N 1.98 -3.28 0.78
SMILES: OCCC#Cc1cn[nH]c1

29
C8H19NO
H 1.16 -1.62 2.81
H -0.05 0.31 1.81
H -0.98 1.98 0.35
C 0.02 -0.25 -1.02
O 0.99 -1.27 -1.20
H -1.79 -0.11 0.10
H 1.70 -1.33 1.15
H -2.33 -0.44 2.41
C 0.71 1.09 -0.72
C 1.69 1.50 -1.81
H 1.17 1.64 -2.76
C -0.28 2.22 -0.45
H 2.17 2.44 -1.55
C -1.47 -1.10 2.51
H -1.81 -2.12 2.30
C -0.89 -0.72 0.13
N -0.70 -0.16 -2.28
C 0.85 -1.62 1.76
H 2.47 0.76 -1.95
H -1.37 0.60 -2.26
H -1.13 -1.07 3.55
C -0.35 -0.71 1.56
H 1.29 0.92 0.20
H -0.86 2.47 -1.35
H 1.36 -1.13 -2.07
H -1.23 -1.01 -2.42
H 0.60 -2.65 1.49
H 0.25 3.13 -0.16
H -1.19 -1.74 -0.12
SMILES: CC(C)C[C@](N)(O)C(C)C